Calculated reaction thermochemistry (isolated molecules, 298.15 K, from a machine-learned potential, ±0.04 eV)

reaction,type,heat of reaction (eV)
CC(C)(C)c1cccnc1C(C)(C)C + O[N+](=O)[O-] (nitric acid) → CC(C)(C)c1ccc([N+](=O)[O-])nc1C(C)(C)C + O (water),nitration of the aromatic ring with nitric acid,-1.348
CC(C)(C)c1cccnc1C(C)(C)C + O[N+](=O)[O-] (nitric acid) → CC(C)(C)c1cc([N+](=O)[O-])cnc1C(C)(C)C + O (water),nitration of the aromatic ring with nitric acid,-1.306
CC(C)(C)c1cccnc1C(C)(C)C + C (methane) → CC(C)C (isobutane) + Cc1cccnc1C(C)(C)C,exchange of groups with methane,-0.500
CC(C)(C)c1cccnc1C(C)(C)C + ClCl (chlorine) → CC(C)(C)c1ncccc1C(C)(C)CCl + Cl (hydrogen chloride),chlorination of a saturated carbon,-1.249